**Enthalpies of homolysis (computed, isolated molecules, 298.15 K, some bonds left out, machine-learned potential, ±0.02 eV)**

O=P(O)(O)OCCCCC(F)(F)F

| bond | radicals formed | enthalpy of homolysis (eV) |
| --- | --- | --- |
| O-P | O=[P](O)OCCCCC(F)(F)F + [OH] (hydroxyl radical) | 5.398 |
| O-P | O=[P](O)O + [O]CCCCC(F)(F)F | 4.949 |
| C-O | [O]P(=O)(O)O + [CH2]CCCC(F)(F)F | 4.107 |
| C-C | [CH2]OP(=O)(O)O + [CH2]CCC(F)(F)F | 3.990 |
| C-C | [CH2]COP(=O)(O)O + [CH2]CC(F)(F)F | 4.009 |
| C-C | [CH2]CCOP(=O)(O)O + [CH2]C(F)(F)F | 4.088 |
| C-C | [CH2]CCCOP(=O)(O)O + F[C](F)F | 4.451 |
| C-F | O=P(O)(O)OCCCC[C](F)F + [F] (fluorine atom) | 5.549 |
| O-H | [O]P(=O)(O)OCCCCC(F)(F)F + [H] (hydrogen atom) | 5.014 |
| C-H | O=P(O)(O)O[CH]CCCC(F)(F)F + [H] (hydrogen atom) | 4.308 |
| C-H | O=P(O)(O)OC[CH]CCC(F)(F)F + [H] (hydrogen atom) | 4.338 |
| C-H | O=P(O)(O)OCC[CH]CC(F)(F)F + [H] (hydrogen atom) | 4.293 |
| C-H | O=P(O)(O)OCCC[CH]C(F)(F)F + [H] (hydrogen atom) | 4.428 |

CN(C)c1nc(C(C)(C)C)c[nH]1

| bond | radicals formed | enthalpy of homolysis (eV) |
| --- | --- | --- |
| C-N | C[N]C + CC(C)(C)c1c[nH][c]n1 | 4.413 |
| C-C | CN(C)c1n[c]c[nH]1 + C[C](C)C (tert-butyl radical) | 4.639 |
| C-C | C[C](C)c1c[nH]c(N(C)C)n1 + [CH3] (methyl radical) | 3.313 |
| C-H | [CH2]N(C)c1nc(C(C)(C)C)c[nH]1 + [H] (hydrogen atom) | 3.940 |
| C-H | [CH2]C(C)(C)c1c[nH]c(N(C)C)n1 + [H] (hydrogen atom) | 4.452 |
| C-H | CN(C)c1nc(C(C)(C)C)[c][nH]1 + [H] (hydrogen atom) | 5.125 |
| N-H | CN(C)C1=NC(C(C)(C)C)=C[N]1 + [H] (hydrogen atom) | 3.290 |

CCC(=O)C=C(C)O

| bond | radicals formed | enthalpy of homolysis (eV) |
| --- | --- | --- |
| C-C | [CH3] (methyl radical) + [CH2]C(=O)C=C(C)O | 3.648 |
| C-C | [CH2]C (ethyl radical) + CC(O)=C[C]=O | 3.813 |
| C-C | CC[C]=O + [CH]=C(C)O | 4.748 |
| C-O | C[C]=CC(=O)CC + [OH] (hydroxyl radical) | 5.193 |
| C-H | [CH2]CC(=O)C=C(C)O + [H] (hydrogen atom) | 4.406 |
| C-H | C[CH]C(=O)C=C(C)O + [H] (hydrogen atom) | 3.936 |
| C-H | CCC(=O)[C]=C(C)O + [H] (hydrogen atom) | 5.039 |
| C-H | [CH2]C(O)=CC(=O)CC + [H] (hydrogen atom) | 3.950 |
| O-H | CCC(=O)C=C(C)[O] + [H] (hydrogen atom) | 4.133 |

C=CC(=O)OCCN

| bond | radicals formed | enthalpy of homolysis (eV) |
| --- | --- | --- |
| C-C | [CH]=C (vinyl radical) + NCCO[C]=O | 4.531 |
| C-O | C=C[C]=O + NCC[O] | 4.320 |
| C-O | C=CC([O])=O + [CH2]CN | 3.936 |
| C-C | [CH2]OC(=O)C=C + [CH2]N | 3.578 |
| C-N | [CH2]COC(=O)C=C + [NH2] (amino radical) | 3.777 |
| C-H | [CH]=CC(=O)OCCN + [H] (hydrogen atom) | 4.889 |
| C-H | C=[C]C(=O)OCCN + [H] (hydrogen atom) | 4.858 |
| C-H | C=CC(=O)OC[CH]N + [H] (hydrogen atom) | 3.865 |
| N-H | C=CC(=O)OCC[NH] + [H] (hydrogen atom) | 4.367 |

O=C(CF)Nc1ccccc1

| bond | radicals formed | enthalpy of homolysis (eV) |
| --- | --- | --- |
| C-C | O=[C]Nc1ccccc1 + [CH2]F | 3.854 |
| C-F | [CH2]C(=O)Nc1ccccc1 + [F] (fluorine atom) | 4.697 |
| C-N | O=[C]CF + [NH]c1ccccc1 | 3.776 |
| C-N | [NH]C(=O)CF + [c]1ccccc1 (phenyl radical) | 4.957 |
| C-H | O=C([CH]F)Nc1ccccc1 + [H] (hydrogen atom) | 4.131 |
| N-H | O=C(CF)[N]c1ccccc1 + [H] (hydrogen atom) | 4.409 |
| C-H | O=C(CF)Nc1[c]cccc1 + [H] (hydrogen atom) | 4.910 |
| C-H | O=C(CF)Nc1c[c]ccc1 + [H] (hydrogen atom) | 4.886 |
| C-H | O=C(CF)Nc1cc[c]cc1 + [H] (hydrogen atom) | 4.920 |

C#Cc1cccc(C(=O)OCC=C)c1

| bond | radicals formed | enthalpy of homolysis (eV) |
| --- | --- | --- |
| C-C | [C]#C + C=CCOC(=O)c1c[c]ccc1 | 6.057 |
| C-C | C#Cc1c[c]ccc1 + C=CCO[C]=O | 4.661 |
| C-O | C#Cc1cccc([C]=O)c1 + C=CC[O] | 4.370 |
| C-O | C#Cc1cccc(C([O])=O)c1 + [CH2]C=C (allyl radical) | 3.225 |
| C-C | C#Cc1cccc(C(=O)O[CH2])c1 + [CH]=C (vinyl radical) | 4.308 |
| C-H | [C]#Cc1cccc(C(=O)OCC=C)c1 + [H] (hydrogen atom) | 5.692 |
| C-H | C#Cc1[c]ccc(C(=O)OCC=C)c1 + [H] (hydrogen atom) | 4.947 |
| C-H | C#Cc1c[c]cc(C(=O)OCC=C)c1 + [H] (hydrogen atom) | 4.909 |
| C-H | C#Cc1cc[c]c(C(=O)OCC=C)c1 + [H] (hydrogen atom) | 4.946 |
| C-H | C#Cc1cccc(C(=O)O[CH]C=C)c1 + [H] (hydrogen atom) | 3.607 |
| C-H | C#Cc1cccc(C(=O)OC[C]=C)c1 + [H] (hydrogen atom) | 4.756 |
| C-H | [CH]=CCOC(=O)c1cccc(C#C)c1 + [H] (hydrogen atom) | 4.850 |
| C-H | C#Cc1[c]c(C(=O)OCC=C)ccc1 + [H] (hydrogen atom) | 4.980 |